Isomers, calculated (gas phase, 298.15 K, machine-learned potential, ±0.2 kcal/mol)

**C9H11NO2**

isomer,enthalpy above the lowest of these (kcal/mol)
NC/C=C\[C@@H](C=O)c1ccco1,1.1
NC/C=C/[C@@H](C=O)c1ccco1,0.0

**C11H20O2Si**

isomer,enthalpy above the lowest of these (kcal/mol)
COC(=O)[C@@H]1CCC=C[C@@H]1[Si](C)(C)C,0.9
COC(=O)[C@@H]1CCC=C[C@H]1[Si](C)(C)C,0.0